# Geometry and vibrations of COCc1ccc([C@@H](NO)OC)o1, C8H13NO4 (calculated, gas phase, Å, at the energy minimum)

26
C8H13NO4
C 0.979 -0.474 -0.298
H 0.294 -2.178 1.531
N 0.853 -2.598 0.792
O -0.804 -2.039 -0.735
H -2.179 -1.858 -2.201
O 0.414 -3.944 0.664
C 0.351 2.479 1.635
O -0.793 3.185 1.197
H -0.553 -2.285 -2.778
C 1.753 1.613 -0.392
H 0.134 1.950 2.569
H -2.762 2.997 0.806
H 1.173 -2.365 -1.228
H -0.903 -0.622 -2.250
H -0.478 -3.881 0.296
C -1.922 2.350 1.043
C 1.817 0.323 -1.007
C 0.880 1.505 0.642
C -1.118 -1.677 -2.066
O 0.397 0.228 0.711
H -1.783 1.627 0.236
H 2.282 2.504 -0.679
C 0.583 -1.901 -0.432
H 2.412 0.023 -1.852
H 1.109 3.235 1.828
H -2.134 1.803 1.967

Harmonic vibrations (cm^-1): 21, 36, 66, 85, 98, 121, 144, 172, 220, 238, 265, 296, 321, 374, 397, 443, 481, 532, 590, 635, 697, 764, 802, 814, 868, 882, 934, 956, 974, 988, 1022, 1038, 1072, 1122, 1145, 1184, 1188, 1190, 1210, 1216, 1247, 1257, 1279, 1318, 1343, 1364, 1394, 1417, 1423, 1478, 1478, 1488, 1500, 1501, 1502, 1515, 1520, 1602, 1656, 3004, 3009, 3013, 3045, 3070, 3075, 3125, 3145, 3150, 3258, 3270, 3466, 3710
Zero-point energy: 564 kJ/mol
Entropy at 298.15 K (vibrations below 60 cm^-1 counted as 60): 492.0 J/(mol K)
Rotational constants (GHz): 1.293, 0.446, 0.425